## Calculated reaction enthalpies from bond strengths (isolated molecules, 298.15 K, bond dissociation enthalpies in kJ/mol, ±2 kJ/mol)

COC(=O)CCC(C)Br + S -> COC(=O)CCC(Br)CS + [H][H]; broken C-H in COC(=O)CCC(C)Br 421.7, S-H in S 380.5; formed C-S in COC(=O)CCC(Br)CS 307.7, H-H in [H][H] 435.4; ΔH 802.2 - 743.1 = 59.1 kJ/mol

CC(C)c1cccc(NC(=O)CCO)c1 + ClCl -> CC(C)c1cccc(NC(=O)CCl)c1 + OCCl; broken C-C in CC(C)c1cccc(NC(=O)CCO)c1 358.6, Cl-Cl in ClCl 242.0; formed C-Cl in CC(C)c1cccc(NC(=O)CCl)c1 335.2, C-Cl in OCCl 348.1; ΔH 600.6 - 683.3 = -82.7 kJ/mol

CC(=O)OC1CC(Br)C(=O)O1 + ClCl -> CC(=O)OCl + O=C1OC(Cl)CC1Br; broken O-C in CC(=O)OC1CC(Br)C(=O)O1 380.5, Cl-Cl in ClCl 242.0; formed O-Cl in CC(=O)OCl 196.7, C-Cl in O=C1OC(Cl)CC1Br 345.6; ΔH 622.5 - 542.3 = 80.2 kJ/mol